## Calculated geometry (gas phase, Å, at the energy minimum)

18
C6H5N5OS
C -0.83 -2.86 0.99
N 0.97 4.23 -2.26
N 0.40 3.55 -3.18
O 0.89 1.40 1.00
C 0.31 2.05 -1.58
S 1.09 3.36 -0.82
H 0.67 -0.67 2.88
H -0.24 -3.01 3.01
H -0.44 0.17 -1.59
C -0.05 -0.76 0.78
H -1.05 -1.86 -0.93
N -0.28 -2.46 2.18
N 0.01 0.85 -1.00
N 0.00 2.30 -2.83
H -1.27 -3.84 0.88
C 0.19 -1.19 2.07
C -0.71 -1.83 0.10
C 0.33 0.56 0.31
SMILES: O=C(Nc1nnns1)c1cc[nH]c1

25
C9H7FN6OS
C 0.51 0.85 0.37
C -2.93 -1.87 0.13
H 3.61 0.71 -0.21
H 1.85 3.75 -0.85
C -2.59 -1.86 1.56
C -0.47 -0.94 1.34
C 1.57 0.06 -0.04
F 2.47 -2.09 -0.00
H 2.57 2.79 0.45
H -0.22 2.48 -0.77
C 0.50 2.31 0.03
C 2.72 0.63 -0.84
S -2.04 -1.29 -1.20
N -4.06 -2.41 -0.27
H 2.96 -0.03 -1.67
O 2.39 1.88 -1.39
H 0.15 2.87 0.90
C 1.49 -1.27 0.34
H -3.38 -2.26 2.19
N -3.23 -1.81 -2.24
N -4.20 -2.36 -1.61
N -1.52 -1.47 2.11
N -0.53 0.36 1.06
C 1.88 2.76 -0.40
N 0.50 -1.80 1.02
SMILES: Fc1nc(/N=C\c2nnns2)nc2c1COCC2

32
C14H15NOS
H 2.64 -5.32 2.45
H -0.48 -2.45 1.88
C 2.99 -3.85 0.91
C -0.96 0.81 -0.55
C 0.73 -1.04 -0.16
H 0.96 1.73 -0.31
C -0.61 -0.45 0.23
H -0.83 0.61 -1.61
C -0.42 3.27 -0.92
C -0.13 3.10 -2.35
S -2.72 1.14 -0.23
C 2.25 -4.45 1.93
C 2.48 -2.75 0.25
H -0.60 -0.24 1.31
C -2.86 2.67 -1.19
H 0.24 4.07 -0.56
O 1.38 -0.57 -1.08
C 1.00 -3.95 2.27
H 3.96 -4.25 0.65
N 0.06 2.96 -3.48
C -0.09 1.99 -0.14
H 3.04 -2.27 -0.55
H -2.03 3.95 0.32
H -3.89 3.01 -1.04
C 0.49 -2.84 1.60
H 0.42 -4.41 3.06
C 1.23 -2.23 0.59
H -2.73 2.44 -2.25
C -1.87 3.73 -0.74
H -0.24 2.19 0.92
H -1.37 -1.22 0.07
H -2.04 4.64 -1.30
SMILES: N#C[C@H]1CCS[C@H](CC(=O)c2ccccc2)C1

29
C14H13FO
F 1.13 -3.18 -3.94
C 1.09 0.06 1.43
C 1.12 -2.11 -3.13
C -0.34 0.38 1.78
H 3.23 -2.19 -2.83
C -0.09 -1.48 -2.87
C -2.99 0.98 2.44
C 2.30 -0.55 -1.77
H -2.22 2.86 3.14
H -1.12 -1.48 1.05
H -3.46 -0.96 1.65
C 1.10 1.31 -0.58
C 2.31 -1.66 -2.60
O 1.72 1.07 0.68
C -1.98 1.91 2.69
C -0.08 -0.37 -2.03
H 0.13 2.32 2.56
C -2.68 -0.24 1.85
H 3.22 -0.19 -1.33
H -1.00 -1.86 -3.30
H 1.13 -0.90 0.90
H -1.02 0.12 -1.79
H -4.01 1.22 2.70
H 0.07 1.66 -0.43
H 1.69 -0.03 2.34
C -0.66 1.60 2.37
H 1.67 2.13 -1.02
C -1.36 -0.53 1.52
C 1.10 0.11 -1.48
SMILES: Fc1ccc(COCc2ccccc2)cc1

22
C5H10ClN5O
O -0.70 -0.59 -0.23
H 0.61 1.33 2.61
C 1.54 -0.46 -0.99
H -3.94 -0.55 0.52
H -0.13 0.46 -1.91
N 3.45 0.05 -0.06
H -2.67 -1.58 1.20
C 1.62 1.28 0.88
H -2.35 -1.25 -1.26
N 3.64 -0.85 -0.96
N 2.13 0.32 -0.06
H 2.48 1.81 1.28
N 0.88 0.67 1.90
H -0.04 -1.31 -2.06
H -2.26 0.50 -1.01
C -2.08 -0.47 -0.54
C -2.87 -0.62 0.73
H -2.61 0.18 1.43
N 2.47 -1.20 -1.55
C 0.11 -0.47 -1.38
H 0.07 0.18 1.52
Cl 0.70 2.56 -0.07
SMILES: CCOCc1nnnn1[C@H](N)Cl

16
C5H7BrO3
Br -0.73 -2.80 0.87
C -1.27 -0.97 1.28
H -1.85 -0.74 -0.82
H 2.46 0.49 -0.63
C -0.20 0.53 -0.24
C -1.53 -0.14 0.02
O 0.57 -0.26 -1.10
H -0.29 1.55 -0.61
O -0.24 -0.31 1.98
H -2.29 0.61 0.25
C 0.43 0.56 1.16
H -2.12 -1.07 1.94
H 1.61 1.32 -1.95
C 1.80 0.35 -1.48
O 1.37 1.19 1.54
H 2.26 -0.31 -2.21
SMILES: CO[C@H]1C[C@@H](Br)OC1=O